A relaxed molecule, calculated positions (Å). Atoms in the order of the SMILES, hydrogens last

O=C(OCCl)OCCCl

Bonds of each atom but hydrogen, with their lengths:
O1: C2 1.201
C2: O1 1.201, O3 1.344, O6 1.327
O3: C2 1.344, C4 1.405
C4: O3 1.405, Cl5 1.776, H10 1.081, H11 1.083
Cl5: C4 1.776
O6: C2 1.327, C7 1.432
C7: O6 1.432, C8 1.507, H12 1.090, H13 1.086
C8: C7 1.507, Cl9 1.780, H14 1.087, H15 1.085
Cl9: C8 1.780

Positions:
O1 -0.029 0.491 -1.192
C2 0.414 -0.295 -0.399
O3 0.878 -1.524 -0.685
C4 0.920 -1.827 -2.056
Cl5 2.401 -1.196 -2.805
O6 0.531 -0.121 0.911
C7 0.065 1.146 1.389
C8 -1.438 1.211 1.477
Cl9 -2.074 0.010 2.627
H10 0.948 -2.905 -2.129
H11 0.080 -1.388 -2.580
H12 0.420 1.934 0.725
H13 0.516 1.250 2.371
H14 -1.736 2.194 1.832
H15 -1.897 1.021 0.512